# Geometry, computed (isolated molecules, Å, at the energy minimum)

19
C6H9FO2S
C 0.578 -1.460 0.905
H 2.177 2.488 0.704
H 1.877 -1.128 -0.859
H -2.166 -0.365 0.617
S -0.827 -2.247 0.135
H 0.897 3.607 -1.201
C 1.418 1.992 0.111
H -0.254 2.250 -1.203
H 1.164 -2.304 1.271
H -1.374 -0.249 -0.992
H 0.208 -0.889 1.754
H -2.761 -1.348 -0.749
O -1.480 -3.032 1.140
F -0.362 3.522 0.353
C -1.885 -0.898 -0.287
C 1.398 0.687 0.026
C 1.355 -0.618 -0.059
O -0.374 -2.859 -1.080
C 0.411 2.850 -0.586

Structure: CS(=O)(=O)CC=C=CCF

35
C10H15NO8S
H -0.881 0.462 -2.273
H 4.108 -0.222 -0.469
C -1.541 0.614 1.569
S -1.968 -1.109 1.995
C -0.288 -0.186 -0.570
H 0.507 0.051 1.405
H -0.542 -2.182 -1.280
O 0.484 2.382 -0.557
O 2.665 -2.583 -1.787
H -3.111 0.597 0.059
C 3.329 -0.337 -1.218
H -1.958 2.344 -0.564
H -1.279 2.390 2.768
H -2.705 -1.521 -0.264
C 3.458 -1.690 -1.880
C -0.218 0.557 0.771
C 1.028 -0.103 -1.328
H 3.421 0.447 -1.967
H -2.228 1.110 3.534
C -1.356 1.315 2.914
C -0.555 -1.679 -0.311
H -3.508 1.427 1.563
H -2.067 -2.946 0.551
C -1.897 -1.887 0.366
O -1.296 0.335 -1.408
O 4.602 -1.756 -2.576
O 0.882 2.456 1.567
H 0.249 -2.094 0.296
H 4.642 -2.635 -2.972
N 0.418 1.926 0.575
O -2.378 2.515 0.284
C -2.722 1.259 0.828
H -0.465 0.966 3.433
O 2.092 -0.246 -0.530
O 1.080 0.022 -2.523

Structure: C[C@]1(CO)SCC[C@](O)(C(=O)OCC(=O)O)[C@H]1[N+](=O)[O-]

35
C10H15NO8S
H -2.484 -0.233 0.575
H 1.305 -1.096 -3.046
C 1.405 -0.017 -2.935
O 0.581 -0.166 2.243
C 0.685 -2.387 3.156
H -1.878 0.825 -2.449
H 1.365 0.439 -3.923
C 0.281 -0.131 -0.688
C 0.250 0.520 -2.091
H -1.934 -1.265 -1.925
H 1.699 -0.635 3.849
C 0.728 -0.903 3.447
H 0.049 -1.187 -0.806
H 2.376 0.208 -2.498
C -1.074 0.195 -2.819
H 0.394 2.217 0.929
O -2.005 0.157 -0.172
O -1.433 -1.169 -2.739
O 2.271 -1.216 -0.192
C -0.586 1.985 0.519
C -0.716 0.471 0.331
H -1.353 2.286 1.236
O 0.493 -2.874 2.080
H 0.864 -4.016 4.052
C -0.805 2.732 -0.787
O 0.898 -3.080 4.285
H -0.915 0.428 -3.871
N 1.699 -0.137 -0.182
H -0.053 -0.652 4.162
C -0.631 -0.208 1.699
O 2.204 0.919 0.161
H -0.699 3.803 -0.624
O -1.603 -0.686 2.230
H -1.808 2.549 -1.167
S 0.431 2.327 -2.042

Structure: C[C@]1(CO)SCC[C@](O)(C(=O)OCC(=O)O)[C@@H]1[N+](=O)[O-]

35
C10H15NO8S
O 1.810 0.895 0.843
H -0.172 -1.317 -0.106
H 0.079 2.533 0.490
O 0.523 -0.206 -2.285
H 0.858 -2.767 1.602
H 1.250 -1.068 -3.956
H -2.758 -1.376 2.458
O 3.666 0.245 -3.933
H -2.755 1.603 1.189
C 0.337 0.970 -1.639
C 2.836 0.045 -3.091
N 1.356 -0.227 0.725
O 0.059 -2.825 2.135
H -0.752 -1.695 3.603
S -1.019 0.960 2.725
C -0.877 2.096 0.218
H 4.032 0.049 -1.654
O 2.015 -1.258 0.822
H -1.709 -0.421 -1.581
H 1.079 0.699 -4.071
H -2.888 -0.545 0.901
O 0.814 2.007 -1.995
C -0.120 -0.384 0.454
C 1.371 -0.127 -3.427
C -0.886 -0.589 1.786
C -0.132 -1.555 2.718
C -0.628 0.761 -0.464
H -2.147 -2.147 0.990
H -1.896 2.965 1.897
H 0.815 -1.118 3.041
H -1.344 2.741 -0.526
C -2.264 -1.194 1.505
O 3.084 -0.087 -1.785
O -1.868 0.353 -1.032
C -1.767 1.985 1.441

Structure: C[C@]1(CO)SCC[C@@](O)(C(=O)OCC(=O)O)[C@H]1[N+](=O)[O-]

17
C7H7N3
H 1.495 1.175 -3.266
H 0.685 -2.331 -0.936
C -0.605 0.313 0.635
H -1.243 1.138 0.325
C 0.363 0.085 -1.634
C -1.700 -1.013 -1.100
C 0.711 0.839 1.202
H 1.244 1.416 0.447
C 0.966 0.666 -2.498
C 0.470 1.697 2.361
N 0.255 2.373 3.273
N -2.741 -1.365 -1.460
C -0.368 -0.617 -0.571
H -0.153 -2.359 0.466
H 1.353 0.012 1.497
N 0.413 -1.773 -0.136
H -1.144 -0.254 1.395

Structure: C#C[C@](N)(C#N)CCC#N

20
C7H10O2S
H -1.003 -5.243 -0.024
H 1.959 3.534 2.157
C -0.130 0.751 0.065
H 1.255 4.632 0.941
C -0.936 -2.120 -0.615
H -0.784 0.264 0.778
C 0.256 2.016 0.302
H -0.917 -1.874 0.445
O 0.160 -4.056 -1.570
H 0.336 -1.670 -2.345
C -0.048 -1.236 -1.432
H 0.916 2.529 -0.390
C 1.068 4.079 1.858
H 0.936 0.561 -1.801
S -0.328 2.960 1.646
H -1.981 -2.027 -0.927
O -1.255 -4.326 0.145
H 0.793 4.779 2.643
C -0.588 -3.578 -0.759
C 0.289 0.024 -1.117

Structure: CS/C=C/C=C\CC(=O)O